**Calculated geometry (gas phase, Å, at the energy minimum)**

21
C10H8FNS
C -0.555 -0.157 -0.287
C 1.627 -1.228 0.497
H -0.010 4.712 -0.306
C 0.233 -1.296 -0.035
C 0.093 3.669 -0.061
H 2.167 -2.143 0.257
H -3.225 -1.459 -1.629
H 0.278 -3.431 -0.159
C -2.249 -1.446 -1.161
C 0.765 1.696 0.941
C -1.571 -2.631 -0.905
C -0.307 -2.540 -0.346
H 1.272 1.071 1.659
N -1.765 -0.244 -0.864
H -2.013 -3.584 -1.154
H 1.525 3.677 1.558
F 1.628 -1.116 1.889
S -0.822 2.499 -0.903
C -0.122 1.212 0.007
C 0.887 3.108 0.900
H 2.165 -0.369 0.102
SMILES: FCc1cccnc1-c1cccs1

19
C8H8FNO
C -1.147 -0.548 2.303
C -0.778 -0.050 -0.020
C 1.976 0.986 -1.493
H 2.426 -1.010 -0.706
C -1.638 -0.147 1.069
H 0.624 -1.186 3.347
H 1.396 1.870 -1.255
C 0.571 -0.366 0.199
O 1.261 -0.034 -2.191
H -0.848 1.245 -1.758
H -2.683 0.087 0.939
C -1.328 0.352 -1.366
N 1.044 -0.771 1.381
C 1.638 -0.280 -0.837
H -1.219 -0.446 -2.095
C 0.200 -0.855 2.409
H -1.799 -0.634 3.160
H 2.988 1.154 -1.835
F -2.683 0.631 -1.249
SMILES: FCc1cccnc1[C@@H]1CO1